Effects of one substituent, calculated (isolated molecules)

Length of the C-C bond:

| substituent | molecule | length of the C-C bond (Å) |
| --- | --- | --- |
| H | CC(Cl)Cl | 1.507 |
| methoxy | COCC(Cl)Cl | 1.511 |
| carboxy | O=C(O)CC(Cl)Cl | 1.511 |
| fluoro | FCC(Cl)Cl | 1.512 |
| ethyl | CCCC(Cl)Cl | 1.512 |
| aminomethyl | NCCC(Cl)Cl | 1.513 |
| hydroxymethyl | OCCC(Cl)Cl | 1.513 |
| 2-hydroxyethyl | OCCCC(Cl)Cl | 1.516 |
| 2-furyl | ClC(Cl)Cc1ccco1 | 1.521 |
| cyano | N#CCC(Cl)Cl | 1.522 |

Length of the C-S bond:

| substituent | molecule | length of the C-S bond (Å) |
| --- | --- | --- |
| hydroxymethyl | O=S(=O)(CCO)NCBr | 1.770 |
| methyl | CCS(=O)(=O)NCBr | 1.771 |
| methoxycarbonyl | COC(=O)CS(=O)(=O)NCBr | 1.780 |
| bromo | O=S(=O)(CBr)NCBr | 1.781 |
| phenyl | O=S(=O)(Cc1ccccc1)NCBr | 1.783 |
| vinyl | C=CCS(=O)(=O)NCBr | 1.784 |
| methylsulfonyl | CS(=O)(=O)CS(=O)(=O)NCBr | 1.785 |
| chloro | O=S(=O)(CCl)NCBr | 1.785 |
| trifluoromethyl | O=S(=O)(CC(F)(F)F)NCBr | 1.785 |
| fluoro | O=S(=O)(CF)NCBr | 1.788 |
| acetamido | CC(=O)NCS(=O)(=O)NCBr | 1.791 |
| amino | NCS(=O)(=O)NCBr | 1.799 |

Length of the C=O bond:

| substituent | molecule | length of the C=O bond (Å) |
| --- | --- | --- |
| bromo | O=C(O)CCC(=O)CBr | 1.210 |
| H | CC(=O)CCC(=O)O | 1.211 |
| carboxymethyl | O=C(O)CCC(=O)CCC(=O)O | 1.211 |
| hydroxy | O=C(O)CCC(=O)CO | 1.213 |
| benzyl | O=C(O)CCC(=O)CCc1ccccc1 | 1.213 |
| trimethylsilyl | C[Si](C)(C)CC(=O)CCC(=O)O | 1.215 |